# Molecules in contact, calculated (isolated molecules, best geometry found, against the relaxed molecules far apart, ±0.4 kJ/mol)

pair: interaction energy (kJ/mol) | closest contact
C=C/C=C/OC with N#Cc1ccccc1: -22 | H···N 2.61 Å